A relaxed molecule: calculated positions (nm); atoms in the order of the SMILES, hydrogens last

Positions:
C1 0.1683 -0.0388 0.3968
C2 0.2263 -0.0304 0.2917
C3 0.2934 -0.0197 0.1626
C4 0.2098 0.0539 0.0575
O5 0.2847 0.0494 -0.0614
C6 0.1886 0.1949 0.0992
N7 0.1731 0.3048 0.1314
C8 0.0746 -0.0134 0.0379
O9 0.0159 0.0508 -0.0732
C10 -0.1080 0.0079 -0.1126
C11 -0.1771 -0.0957 -0.0509
C12 -0.3029 -0.1315 -0.0995
C13 -0.3590 -0.0652 -0.2074
C14 -0.2886 0.0388 -0.2680
C15 -0.1635 0.0755 -0.2210
H16 0.1181 -0.0456 0.4902
H17 0.3149 -0.1187 0.1223
H18 0.3883 0.0328 0.1731
H19 0.2264 0.0783 -0.1325
H20 0.0917 -0.1194 0.0169
H21 0.0131 -0.0027 0.1273
H22 -0.1356 -0.1485 0.0335
H23 -0.3566 -0.2120 -0.0515
H24 -0.4565 -0.0934 -0.2442
H25 -0.3314 0.0917 -0.3519
H26 -0.1077 0.1563 -0.2662

Bonds of each atom but hydrogen, with their lengths:
C1: C2 0.1203, H16 0.1063
C2: C1 0.1203, C3 0.1459
C3: C2 0.1459, C4 0.1531, H17 0.1090, H18 0.1090
C4: C3 0.1531, O5 0.1406, C6 0.1486, C8 0.1523
O5: C4 0.1406, H19 0.0964
C6: C4 0.1486, N7 0.1156
N7: C6 0.1156
C8: C4 0.1523, O9 0.1411, H20 0.1094, H21 0.1090
O9: C8 0.1411, C10 0.1369
C10: O9 0.1369, C11 0.1390, C15 0.1393
C11: C10 0.1390, C12 0.1395, H22 0.1079
C12: C11 0.1395, C13 0.1385, H23 0.1080
C13: C12 0.1385, C14 0.1394, H24 0.1080
C14: C13 0.1394, C15 0.1386, H25 0.1080
C15: C10 0.1393, C14 0.1386, H26 0.1081

Triple bonds: C1#C2, C6#N7
Aromatic bonds: C10:C11, C10:C15, C11:C12, C12:C13, C13:C14, C14:C15

SMILES: C#CC[C@](O)(C#N)COc1ccccc1